Computed vibrations (isolated molecules, harmonic)

CP(C)n1c(NN)nc(C#CBr)c1C(F)F, C8H10BrF2N4P

Frequencies (harmonic, cm-1): 32, 38, 61, 73, 100, 117, 141, 150, 165, 182, 193, 195, 210, 222, 246, 260, 266, 275, 329, 350, 362, 402, 449, 510, 519, 578, 578, 637, 702, 725, 736, 746, 754, 826, 838, 887, 917, 951, 979, 1000, 1054, 1056, 1102, 1204, 1221, 1323, 1329, 1340, 1344, 1367, 1371, 1389, 1426, 1459, 1468, 1477, 1483, 1527, 1596, 1621, 1710, 2267, 3041, 3046, 3123, 3127, 3130, 3156, 3170, 3463, 3550, 3592
Zero-point energy: 5.036 eV
Entropy at 298.15 K (vibrations below 60 cm^-1 counted as 60): 575.7 J/(mol K)
Rotational constants (GHz): 0.568, 0.165, 0.136

NC[C@H](CB(O)O)c1ccc(N)cc1, C9H15BN2O2

Frequencies (harmonic, cm-1): 27, 57, 67, 82, 99, 164, 192, 224, 254, 264, 268, 302, 369, 380, 409, 416, 434, 491, 526, 541, 575, 626, 652, 653, 739, 786, 816, 828, 830, 838, 860, 873, 898, 948, 967, 970, 1020, 1033, 1043, 1058, 1094, 1106, 1144, 1157, 1181, 1198, 1214, 1242, 1263, 1296, 1303, 1334, 1351, 1368, 1381, 1406, 1410, 1442, 1466, 1472, 1499, 1558, 1633, 1657, 1660, 1674, 2999, 3011, 3027, 3075, 3090, 3162, 3165, 3180, 3183, 3480, 3513, 3563, 3596, 3664, 3850
Zero-point energy: 6.673 eV
Entropy at 298.15 K (vibrations below 60 cm^-1 counted as 60): 496.7 J/(mol K)
Rotational constants (GHz): 1.433, 0.309, 0.284

C/C=C\C(=O)OCc1ccc(F)cc1, C11H11FO2

Frequencies (harmonic, cm-1): 18, 32, 50, 78, 103, 128, 170, 233, 272, 318, 351, 370, 414, 423, 431, 490, 520, 598, 645, 668, 725, 739, 782, 831, 834, 850, 871, 893, 934, 962, 982, 1004, 1008, 1028, 1037, 1076, 1116, 1123, 1177, 1210, 1244, 1266, 1276, 1289, 1322, 1350, 1399, 1408, 1452, 1453, 1487, 1497, 1505, 1554, 1646, 1660, 1703, 1770, 3040, 3088, 3094, 3146, 3148, 3182, 3186, 3202, 3204, 3217, 3218
Zero-point energy: 5.362 eV
Entropy at 298.15 K (vibrations below 60 cm^-1 counted as 60): 481.2 J/(mol K)
Rotational constants (GHz): 1.382, 0.319, 0.293

C[C@H](CCN)OC(=O)CCCO, C8H17NO3

Frequencies (harmonic, cm-1): 16, 44, 80, 92, 113, 147, 167, 180, 225, 237, 281, 299, 309, 345, 400, 418, 429, 474, 519, 539, 597, 676, 784, 835, 856, 866, 882, 908, 946, 954, 965, 1000, 1041, 1069, 1107, 1113, 1128, 1166, 1170, 1187, 1194, 1244, 1256, 1286, 1303, 1342, 1372, 1382, 1389, 1395, 1398, 1418, 1422, 1426, 1446, 1462, 1473, 1485, 1497, 1503, 1508, 1526, 1663, 1763, 3017, 3021, 3044, 3046, 3048, 3053, 3067, 3075, 3088, 3097, 3104, 3106, 3130, 3135, 3501, 3591, 3800
Zero-point energy: 6.983 eV
Entropy at 298.15 K (vibrations below 60 cm^-1 counted as 60): 488.8 J/(mol K)
Rotational constants (GHz): 1.473, 0.505, 0.445

CC(=O)N[C@H]1C[C@H]1[SiH3], C5H11NOSi

Frequencies (harmonic, cm-1): 48, 59, 69, 103, 156, 185, 245, 350, 403, 422, 485, 590, 626, 632, 682, 745, 826, 856, 933, 946, 960, 969, 970, 1004, 1039, 1059, 1065, 1077, 1123, 1189, 1244, 1281, 1324, 1399, 1413, 1478, 1494, 1498, 1528, 1758, 2239, 2247, 2263, 3056, 3134, 3136, 3157, 3158, 3172, 3231, 3642
Zero-point energy: 4.133 eV
Entropy at 298.15 K (vibrations below 60 cm^-1 counted as 60): 417.9 J/(mol K)
Rotational constants (GHz): 2.612, 1.132, 0.972

COc1cc(C)c(C#N)c([Si](C)(C)C)c1, C12H17NOSi

Frequencies (harmonic, cm-1): 42, 59, 86, 102, 111, 115, 134, 153, 163, 169, 192, 203, 207, 217, 226, 236, 261, 263, 290, 339, 370, 414, 479, 506, 527, 573, 621, 630, 644, 685, 695, 707, 711, 741, 774, 783, 840, 868, 871, 878, 888, 899, 967, 1028, 1065, 1086, 1167, 1182, 1213, 1223, 1254, 1288, 1291, 1297, 1309, 1331, 1421, 1442, 1456, 1462, 1464, 1467, 1469, 1474, 1481, 1484, 1491, 1507, 1514, 1518, 1605, 1639, 2263, 3026, 3026, 3029, 3029, 3045, 3097, 3107, 3108, 3110, 3111, 3112, 3125, 3126, 3139, 3162, 3196, 3217
Zero-point energy: 7.086 eV
Entropy at 298.15 K (vibrations below 60 cm^-1 counted as 60): 565.4 J/(mol K)
Rotational constants (GHz): 0.639, 0.459, 0.293